One bond to hydrogen stretched or pressed, calculated positions (pm) and forces (nN, ±0.014). Atoms in the order of the SMILES, hydrogens last

molecule                     bond    relaxed length (pm)  length (pm)  force on H, away from its neighbour (nN)  energy above the relaxed shape (zJ)
C=CC[C@@H](CN)Cc1ccc(OC)cc1  C9–H28  108.4                99.6         6.209                                     25
CP(C)/N=C/C=C/C(N)=O         C6–H18  108.3                95.3         10.713                                    61
CC(C)OS(C)(=O)=O             C1–H10  109.0                95.9         10.228                                    59

# C=CC[C@@H](CN)Cc1ccc(OC)cc1

Positions:
C1 -375.8 -351.6 12.6
C2 -257.2 -321.8 65.5
C3 -222.3 -190.3 127.5
C4 -108.8 -117.8 54.3
C5 -149.7 -77.5 -87.2
N6 -256.8 22.5 -85.1
C7 -62.5 2.8 137.1
C8 50.1 79.9 73.6
C9 32.0 210.2 26.7
C10 134.6 279.9 -35.2
C11 259.5 220.1 -51.4
O12 354.1 295.8 -113.4
C13 481.7 237.2 -130.1
C14 280.3 90.7 -4.5
C15 175.8 22.5 57.3
H16 -395.4 -448.4 -31.1
H17 -456.4 -279.3 12.6
H18 -178.4 -396.6 63.2
H19 -191.6 -206.5 231.3
H20 -310.1 -125.5 128.8
H21 -24.1 -186.8 44.6
H22 -187.7 -165.8 -138.7
H23 -61.1 -43.5 -141.6
H24 -217.6 114.9 -72.9
H25 -304.5 23.8 -174.2
H26 -147.9 69.1 153.2
H27 -31.8 -33.0 235.6
H28 -56.2 254.8 38.9
H29 120.3 380.9 -71.1
H30 542.5 311.5 -180.7
H31 476.0 147.0 -191.3
H32 526.9 212.8 -33.8
H33 376.3 42.5 -14.7
H34 193.4 -78.0 93.5

Forces:
C1 -0.031 0.016 0.008
C2 0.024 -0.008 0.001
C3 0.018 0.043 -0.004
C4 -0.009 -0.047 0.023
C5 -0.034 -0.024 -0.018
N6 0.004 -0.013 -0.015
C7 0.010 0.023 0.009
C8 0.153 -0.004 -0.046
C9 5.271 -2.660 -0.729
C10 0.089 -0.092 0.022
C11 0.003 0.045 -0.039
O12 0.008 0.005 0.008
C13 0.020 0.007 -0.032
C14 0.021 -0.002 0.017
C15 -0.049 -0.029 0.010
H16 -0.003 -0.009 -0.009
H17 0.015 -0.009 -0.006
H18 -0.002 -0.004 0.001
H19 0.003 0.004 -0.009
H20 -0.011 -0.003 -0.001
H21 -0.013 0.010 0.000
H22 0.010 -0.001 0.009
H23 0.011 0.008 0.002
H24 -0.006 0.026 0.006
H25 0.006 0.006 0.004
H26 0.003 -0.008 0.008
H27 -0.008 0.001 0.001
H28 -5.504 2.773 0.755
H29 -0.006 -0.008 0.000
H30 -0.023 -0.017 0.008
H31 0.009 0.014 0.011
H32 -0.002 -0.006 0.005
H33 -0.004 -0.002 -0.006
H34 0.026 -0.034 0.006

# CP(C)/N=C/C=C/C(N)=O

Positions:
C1 126.6 -205.7 271.6
P2 96.1 -221.8 91.9
C3 269.9 -232.1 35.5
N4 72.8 -51.7 58.3
C5 -28.9 -21.7 -12.9
C6 -58.1 116.6 -48.4
C7 -164.2 148.9 -123.2
C8 -192.2 290.8 -158.8
N9 -303.3 308.7 -235.2
O10 -122.0 383.2 -122.5
H11 166.5 -300.1 309.0
H12 197.4 -125.4 292.0
H13 33.0 -185.4 323.1
H14 328.9 -150.0 76.1
H15 311.8 -327.2 68.7
H16 273.5 -229.2 -73.2
H17 -98.4 -97.6 -50.8
H18 0.7 184.7 -17.1
H19 -231.5 71.8 -159.1
H20 -359.9 232.0 -265.5
H21 -326.9 401.9 -263.7

Forces:
C1 0.018 -0.017 -0.022
P2 0.022 0.028 0.001
C3 -0.005 -0.011 0.058
N4 0.011 0.025 0.005
C5 -0.132 -0.109 -0.096
C6 -6.416 -7.333 -3.424
C7 -0.149 -0.191 -0.072
C8 0.019 -0.057 0.023
N9 -0.046 0.016 -0.038
O10 0.033 0.006 0.017
H11 -0.003 -0.004 0.007
H12 -0.006 0.003 -0.005
H13 -0.008 0.010 0.013
H14 -0.014 -0.001 -0.007
H15 0.003 0.002 -0.011
H16 0.002 0.001 -0.026
H17 0.001 -0.019 0.011
H18 6.640 7.620 3.553
H19 0.006 0.034 -0.006
H20 0.020 0.022 0.006
H21 0.003 -0.024 0.014

# CC(C)OS(C)(=O)=O

Positions:
C1 -48.4 -74.6 188.8
C2 -71.6 23.1 76.1
C3 -215.5 33.2 32.0
O4 4.6 -23.7 -40.5
S5 133.1 61.2 -74.3
C6 190.0 -35.6 -208.9
O7 225.6 52.7 34.1
O8 93.9 190.2 -121.0
H9 57.3 -79.1 213.9
H10 -78.5 -162.0 163.3
H11 -104.2 -42.9 276.8
H12 -33.8 121.8 103.0
H13 -251.7 -64.1 -0.8
H14 -225.5 104.0 -50.0
H15 -277.1 66.8 115.3
H16 280.3 13.0 -244.8
H17 113.7 -36.5 -286.0
H18 212.0 -135.7 -173.2

Forces:
C1 3.045 8.834 2.628
C2 0.095 0.233 0.063
C3 -0.001 -0.037 -0.003
O4 -0.004 -0.007 0.017
S5 -0.015 0.023 0.018
C6 0.010 0.013 -0.013
O7 -0.015 -0.001 -0.029
O8 0.016 -0.037 0.013
H9 0.043 0.160 0.049
H10 -3.216 -9.317 -2.731
H11 0.079 0.134 0.027
H12 -0.015 0.021 -0.043
H13 -0.013 -0.011 -0.007
H14 0.003 -0.002 0.003
H15 -0.007 0.006 -0.002
H16 -0.001 0.001 -0.001
H17 -0.001 0.004 0.004
H18 -0.003 -0.017 0.008